Heats of reaction (computed, isolated molecules, 298.15 K, ±2 kJ/mol)

reaction,reaction enthalpy (kJ/mol)
CCCC#CCOC + chlorine (ClCl) -> COCC#CCC(C)Cl + hydrogen chloride (Cl),-131
CCCC#CCOC + methane (C) -> CC#CCCC + dimethyl ether (COC),11
CCCC#CCOC + chlorine (ClCl) -> CCC(Cl)C#CCOC + hydrogen chloride (Cl),-117
CCCC#CCOC + hydrogen ([H][H]) -> CCCC=CCOC,-168